Computed heats of reaction (gas phase, 298.15 K, from a machine-learned potential, ±0.03 eV)

{"reaction": "C=C(C)COCOCCCO + chlorine (ClCl) ⇌ C=C(C)C(Cl)OCOCCCO + hydrogen chloride (Cl)", "heat_of_reaction_ev": -1.517, "gibbs_energy_of_reaction_ev": -1.487}
{"reaction": "C=C(C)COCOCCCO + water (O) ⇌ CC(CO)COCOCCCO", "heat_of_reaction_ev": -0.403, "gibbs_energy_of_reaction_ev": 0.147}
{"reaction": "COc1ccc(C=CC2CC2Cl)cc1 + hydrogen ([H][H]) ⇌ COc1ccc(C=CC(C)CCl)cc1", "heat_of_reaction_ev": -1.628, "gibbs_energy_of_reaction_ev": -1.285}
{"reaction": "COc1ccc(C=CC2CC2Cl)cc1 + methane (C) ⇌ C=Cc1ccc(OC)cc1 + CC1CC1Cl", "heat_of_reaction_ev": 0.245, "gibbs_energy_of_reaction_ev": 0.143}
{"reaction": "CN(C)COC(=O)c1ccccc1 + nitric acid (O[N+](=O)[O-]) ⇌ CN(C)COC(=O)c1ccc([N+](=O)[O-])cc1 + water (O)", "heat_of_reaction_ev": -1.282, "gibbs_energy_of_reaction_ev": -1.220}
{"reaction": "CN(C)COC(=O)c1ccccc1 + chlorine (ClCl) ⇌ CN(C)COC(=O)c1ccccc1Cl + hydrogen chloride (Cl)", "heat_of_reaction_ev": -1.060, "gibbs_energy_of_reaction_ev": -1.043}
{"reaction": "CC(=O)NCNc1cccc(C(C)=O)c1 + hydrogen cyanide (C#N) ⇌ CC(=O)NCNc1cccc(C(C)(O)C#N)c1", "heat_of_reaction_ev": -0.296, "gibbs_energy_of_reaction_ev": 0.196}
{"reaction": "CC(=O)NCNc1cccc(C(C)=O)c1 + chlorine (ClCl) ⇌ CC(=O)NCNc1cccc(C(C)=O)c1Cl + hydrogen chloride (Cl)", "heat_of_reaction_ev": -0.996, "gibbs_energy_of_reaction_ev": -0.983}
{"reaction": "CC(=O)c1cc2cccc(C(=O)O)c2[nH]1 + chlorine (ClCl) ⇌ O=C(CCl)c1cc2cccc(C(=O)O)c2[nH]1 + hydrogen chloride (Cl)", "heat_of_reaction_ev": -1.029, "gibbs_energy_of_reaction_ev": -0.983}
{"reaction": "CC(=O)c1cc2cccc(C(=O)O)c2[nH]1 + nitric acid (O[N+](=O)[O-]) ⇌ CC(=O)c1cc2cc([N+](=O)[O-])cc(C(=O)O)c2[nH]1 + water (O)", "heat_of_reaction_ev": -1.317, "gibbs_energy_of_reaction_ev": -1.256}
{"reaction": "NC(=S)Nc1ccc(F)cc1 + nitric acid (O[N+](=O)[O-]) ⇌ NC(=S)Nc1ccc(F)c([N+](=O)[O-])c1 + water (O)", "heat_of_reaction_ev": -0.944, "gibbs_energy_of_reaction_ev": -0.882}
{"reaction": "NC(=S)Nc1ccc(F)cc1 + nitric acid (O[N+](=O)[O-]) ⇌ NC(=S)Nc1ccc(F)cc1[N+](=O)[O-] + water (O)", "heat_of_reaction_ev": -1.157, "gibbs_energy_of_reaction_ev": -1.082}